# Conformers, calculated (gas phase, atoms numbered as in the SMILES, hydrogens last, from a machine-learned potential, ±0.4 kJ/mol)

## N[C@@H](Cc1ccccc1)c1ccccc1

| conformer | shape | energy above the lowest (kJ/mol) |
| --- | --- | --- |
| 1 | H16-N1-C2-C3 62°; N1-C2-C3-C4 -62°; C2-C3-C4-C5 95°; N1-C2-C10-C11 141° | 0.00 |
| 2 | H16-N1-C2-C3 -180°; N1-C2-C3-C4 -176°; C2-C3-C4-C5 86°; N1-C2-C10-C11 142° | 1.18 |
| 3 | H16-N1-C2-C3 -59°; N1-C2-C3-C4 64°; C2-C3-C4-C5 88°; N1-C2-C10-C11 154° | 2.51 |
| 4 | H16-N1-C2-C3 -175°; N1-C2-C3-C4 -173°; C2-C3-C4-C5 84°; N1-C2-C10-C11 -47° | 4.74 |

## N[C@@H](O)c1ccccc1

| conformer | shape | energy above the lowest (kJ/mol) |
| --- | --- | --- |
| 1 | H10-N1-C2-O3 52°; N1-C2-O3-H13 73°; N1-C2-C4-C5 26° | 0.00 |
| 2 | H10-N1-C2-O3 -66°; N1-C2-O3-H13 179°; N1-C2-C4-C5 94° | 2.57 |
| 3 | H10-N1-C2-O3 -57°; N1-C2-O3-H13 -67°; N1-C2-C4-C5 -142° | 2.74 |
| 4 | H10-N1-C2-O3 -68°; N1-C2-O3-H13 168°; N1-C2-C4-C5 107° | 15.56 |

## N[C@@H](c1ccccc1)C1CC1

| conformer | shape | energy above the lowest (kJ/mol) |
| --- | --- | --- |
| 1 | H12-N1-C2-C3 62°; N1-C2-C3-C4 43°; N1-C2-C9-C10 85° | 0.00 |
| 2 | H12-N1-C2-C3 -73°; N1-C2-C3-C4 34°; N1-C2-C9-C10 -158° | 4.58 |
| 3 | H12-N1-C2-C3 -177°; N1-C2-C3-C4 -34°; N1-C2-C9-C10 75° | 4.63 |
| 4 | H12-N1-C2-C3 49°; N1-C2-C3-C4 38°; N1-C2-C9-C10 -41° | 5.19 |
| 5 | H12-N1-C2-C3 49°; N1-C2-C3-C4 63°; N1-C2-C9-C10 151° | 7.67 |